Reaction enthalpies from bond strengths, calculated (isolated molecules, 298.15 K, bond dissociation enthalpies in kcal/mol, ±0.5 kcal/mol):

CCS(=O)(=O)NC + N → CNS(=O)(=O)CN + C
Broken: C-C in CCS(=O)(=O)NC 93.1, N-H in N 107.2
Formed: C-N in CNS(=O)(=O)CN 89.6, C-H in C 104.7
ΔH = 200.3 - 194.3 = 6.0 kcal/mol